**Proton affinities of CC(C)(C)c1nc(O)co1, computed (gas phase, 298.15 K, from a machine-learned potential, ±2 kJ/mol)**

| ion formed | atom | proton affinity (kJ/mol) |
| --- | --- | --- |
| CC(C)(C)c1[nH+]c(O)co1 | N | 910.0 |
| CC(C)(C)c1nc([OH2+])co1 | O | 723.0 |